Calculated bond lengths and angles (gas phase, atoms numbered as in the SMILES, hydrogens last)

C[C@@H](c1ccccc1)[C@@H](Cl)Cn1ncnn1:

| bond | length (Å) |
| --- | --- |
| C1-C2 | 1.527 |
| C2-C3 | 1.514 |
| C3:C4 | 1.397 |
| C4:C5 | 1.389 |
| C5:C6 | 1.391 |
| C6:C7 | 1.389 |
| C7:C8 | 1.392 |
| C2-C9 | 1.531 |
| C9-Cl10 | 1.791 |
| C9-C11 | 1.519 |
| C11-N12 | 1.447 |
| N12:N13 | 1.323 |
| N13:C14 | 1.326 |
| C14:N15 | 1.347 |
| N15:N16 | 1.312 |
| C8:C3 | 1.393 |
| N16:N12 | 1.319 |
| C1-H17 | 1.088 |
| C1-H18 | 1.087 |
| C1-H19 | 1.090 |
| C2-H20 | 1.093 |
| C4-H21 | 1.083 |
| C5-H22 | 1.081 |
| C6-H23 | 1.081 |
| C7-H24 | 1.081 |
| C8-H25 | 1.083 |
| C9-H26 | 1.089 |
| C11-H27 | 1.088 |
| C11-H28 | 1.087 |
| C14-H29 | 1.074 |

| angle | value (degrees) |
| --- | --- |
| C1-C2-C3 | 111.0 |
| C1-C2-C9 | 111.7 |
| C3-C2-C9 | 109.9 |
| C2-C3-C4 | 120.9 |
| C2-C3-C8 | 120.5 |
| C4-C3-C8 | 118.6 |
| C3-C4-C5 | 120.7 |
| C4-C5-C6 | 120.2 |
| C5-C6-C7 | 119.6 |
| C6-C7-C8 | 120.1 |
| C7-C8-C3 | 120.8 |
| C2-C9-Cl10 | 110.8 |
| C2-C9-C11 | 112.2 |
| Cl10-C9-C11 | 108.3 |

C[C@@H](c1ccccc1)[C@H](Cl)Cn1ncnn1:

| bond | length (Å) |
| --- | --- |
| C1-C2 | 1.525 |
| C2-C3 | 1.513 |
| C3:C4 | 1.397 |
| C4:C5 | 1.390 |
| C5:C6 | 1.391 |
| C6:C7 | 1.389 |
| C7:C8 | 1.391 |
| C2-C9 | 1.534 |
| C9-Cl10 | 1.790 |
| C9-C11 | 1.523 |
| C11-N12 | 1.452 |
| N12:N13 | 1.324 |
| N13:C14 | 1.326 |
| C14:N15 | 1.347 |
| N15:N16 | 1.312 |
| C8:C3 | 1.396 |
| N16:N12 | 1.321 |
| C1-H17 | 1.090 |
| C1-H18 | 1.088 |
| C1-H19 | 1.088 |
| C2-H20 | 1.095 |
| C4-H21 | 1.080 |
| C5-H22 | 1.081 |
| C6-H23 | 1.081 |
| C7-H24 | 1.081 |
| C8-H25 | 1.082 |
| C9-H26 | 1.088 |
| C11-H27 | 1.087 |
| C11-H28 | 1.087 |
| C14-H29 | 1.074 |

| angle | value (degrees) |
| --- | --- |
| C1-C2-C3 | 113.4 |
| C1-C2-C9 | 110.3 |
| C3-C2-C9 | 113.5 |
| C2-C3-C4 | 121.7 |
| C2-C3-C8 | 119.8 |
| C4-C3-C8 | 118.5 |
| C3-C4-C5 | 120.7 |
| C4-C5-C6 | 120.3 |
| C5-C6-C7 | 119.5 |
| C6-C7-C8 | 120.1 |
| C7-C8-C3 | 120.9 |
| C2-C9-Cl10 | 112.3 |
| C2-C9-C11 | 114.3 |
| Cl10-C9-C11 | 106.6 |

C[C@@H](c1ccccc1)[C@@H](OCc1cnncn1)OC(F)(F)F:

| bond | length (Å) |
| --- | --- |
| C1-C2 | 1.523 |
| C2-C3 | 1.513 |
| C3:C4 | 1.394 |
| C4:C5 | 1.392 |
| C5:C6 | 1.390 |
| C6:C7 | 1.391 |
| C7:C8 | 1.390 |
| C2-C9 | 1.524 |
| C9-O10 | 1.381 |
| O10-C11 | 1.417 |
| C11-C12 | 1.506 |
| C12:C13 | 1.400 |
| C13:N14 | 1.328 |
| N14:N15 | 1.334 |
| N15:C16 | 1.328 |
| C16:N17 | 1.337 |
| C9-O18 | 1.450 |
| O18-C19 | 1.337 |
| C19-F20 | 1.341 |
| C19-F21 | 1.340 |
| C19-F22 | 1.319 |
| C8:C3 | 1.396 |
| N17:C12 | 1.324 |
| C1-H23 | 1.087 |
| C1-H24 | 1.088 |
| C1-H25 | 1.088 |
| C2-H26 | 1.092 |
| C4-H27 | 1.080 |
| C5-H28 | 1.081 |
| C6-H29 | 1.080 |
| C7-H30 | 1.081 |
| C8-H31 | 1.084 |
| C9-H32 | 1.094 |
| C11-H33 | 1.089 |
| C11-H34 | 1.090 |
| C13-H35 | 1.081 |
| C16-H36 | 1.081 |

| angle | value (degrees) |
| --- | --- |
| C1-C2-C3 | 115.1 |
| C1-C2-C9 | 111.5 |
| C3-C2-C9 | 107.7 |
| C2-C3-C4 | 122.4 |
| C2-C3-C8 | 118.9 |
| C4-C3-C8 | 118.6 |
| C3-C4-C5 | 120.5 |
| C4-C5-C6 | 120.4 |
| C5-C6-C7 | 119.6 |
| C6-C7-C8 | 119.9 |
| C7-C8-C3 | 121.0 |
| C2-C9-O10 | 109.1 |
| C2-C9-O18 | 110.0 |
| O10-C9-O18 | 107.6 |

C[C@@H](c1ccccc1)[C@H](S)C(C)(C)C:

| bond | length (Å) |
| --- | --- |
| C1-C2 | 1.529 |
| C2-C3 | 1.513 |
| C3:C4 | 1.398 |
| C4:C5 | 1.391 |
| C5:C6 | 1.390 |
| C6:C7 | 1.390 |
| C7:C8 | 1.390 |
| C2-C9 | 1.553 |
| C9-S10 | 1.826 |
| C9-C11 | 1.555 |
| C11-C12 | 1.532 |
| C11-C13 | 1.531 |
| C11-C14 | 1.529 |
| C8:C3 | 1.396 |
| C1-H15 | 1.091 |
| C1-H16 | 1.088 |
| C1-H17 | 1.089 |
| C2-H18 | 1.092 |
| C4-H19 | 1.080 |
| C5-H20 | 1.081 |
| C6-H21 | 1.081 |
| C7-H22 | 1.081 |
| C8-H23 | 1.082 |
| C9-H24 | 1.096 |
| S10-H25 | 1.337 |
| C12-H26 | 1.088 |
| C12-H27 | 1.092 |
| C12-H28 | 1.090 |
| C13-H29 | 1.091 |
| C13-H30 | 1.092 |
| C13-H31 | 1.088 |
| C14-H32 | 1.089 |
| C14-H33 | 1.088 |
| C14-H34 | 1.091 |

| angle | value (degrees) |
| --- | --- |
| C1-C2-C3 | 111.1 |
| C1-C2-C9 | 110.6 |
| C3-C2-C9 | 116.2 |
| C2-C3-C4 | 122.1 |
| C2-C3-C8 | 120.0 |
| C4-C3-C8 | 117.9 |
| C3-C4-C5 | 120.9 |
| C4-C5-C6 | 120.4 |
| C5-C6-C7 | 119.3 |
| C6-C7-C8 | 120.0 |
| C7-C8-C3 | 121.4 |
| C2-C9-S10 | 113.4 |
| C2-C9-C11 | 117.5 |
| S10-C9-C11 | 112.9 |

C[C@@H](c1ccccc1)[C@@]1(C(=O)NC(N)=O)CC[C@H](C#N)O1:

| bond | length (Å) |
| --- | --- |
| C1-C2 | 1.527 |
| C2-C3 | 1.509 |
| C3:C4 | 1.395 |
| C4:C5 | 1.392 |
| C5:C6 | 1.390 |
| C6:C7 | 1.392 |
| C7:C8 | 1.390 |
| C2-C9 | 1.547 |
| C9-C10 | 1.528 |
| C10=O11 | 1.222 |
| C10-N12 | 1.357 |
| N12-C13 | 1.416 |
| C13-N14 | 1.345 |
| C13=O15 | 1.210 |
| C9-C16 | 1.539 |
| C16-C17 | 1.525 |
| C17-C18 | 1.525 |
| C18-C19 | 1.478 |
| C19#N20 | 1.156 |
| C18-O21 | 1.422 |
| C8:C3 | 1.398 |
| O21-C9 | 1.438 |
| C1-H22 | 1.088 |
| C1-H23 | 1.089 |
| C1-H24 | 1.090 |
| C2-H25 | 1.092 |
| C4-H26 | 1.083 |
| C5-H27 | 1.081 |
| C6-H28 | 1.081 |
| C7-H29 | 1.081 |
| C8-H30 | 1.081 |
| N12-H31 | 1.008 |
| N14-H32 | 1.001 |
| N14-H33 | 1.008 |
| C16-H34 | 1.086 |
| C16-H35 | 1.089 |
| C17-H36 | 1.088 |
| C17-H37 | 1.087 |
| C18-H38 | 1.088 |

| angle | value (degrees) |
| --- | --- |
| C1-C2-C3 | 112.7 |
| C1-C2-C9 | 111.0 |
| C3-C2-C9 | 111.0 |
| C2-C3-C4 | 120.1 |
| C2-C3-C8 | 121.5 |
| C4-C3-C8 | 118.4 |
| C3-C4-C5 | 121.0 |
| C4-C5-C6 | 120.0 |
| C5-C6-C7 | 119.5 |
| C6-C7-C8 | 120.3 |
| C7-C8-C3 | 120.7 |
| C2-C9-C10 | 107.8 |
| C2-C9-C16 | 114.2 |
| C2-C9-O21 | 108.8 |

C[C@@H](c1ccccc1)[C@]1(C(=O)NC(N)=O)CC[C@H](C#N)O1:

| bond | length (Å) |
| --- | --- |
| C1-C2 | 1.526 |
| C2-C3 | 1.515 |
| C3:C4 | 1.397 |
| C4:C5 | 1.390 |
| C5:C6 | 1.391 |
| C6:C7 | 1.389 |
| C7:C8 | 1.391 |
| C2-C9 | 1.544 |
| C9-C10 | 1.536 |
| C10=O11 | 1.222 |
| C10-N12 | 1.358 |
| N12-C13 | 1.414 |
| C13-N14 | 1.345 |
| C13=O15 | 1.212 |
| C9-C16 | 1.528 |
| C16-C17 | 1.524 |
| C17-C18 | 1.527 |
| C18-C19 | 1.477 |
| C19#N20 | 1.156 |
| C18-O21 | 1.425 |
| C8:C3 | 1.395 |
| O21-C9 | 1.441 |
| C1-H22 | 1.088 |
| C1-H23 | 1.088 |
| C1-H24 | 1.088 |
| C2-H25 | 1.093 |
| C4-H26 | 1.081 |
| C5-H27 | 1.081 |
| C6-H28 | 1.081 |
| C7-H29 | 1.081 |
| C8-H30 | 1.083 |
| N12-H31 | 1.008 |
| N14-H32 | 1.001 |
| N14-H33 | 1.008 |
| C16-H34 | 1.088 |
| C16-H35 | 1.086 |
| C17-H36 | 1.086 |
| C17-H37 | 1.090 |
| C18-H38 | 1.088 |

| angle | value (degrees) |
| --- | --- |
| C1-C2-C3 | 112.0 |
| C1-C2-C9 | 112.3 |
| C3-C2-C9 | 110.6 |
| C2-C3-C4 | 121.4 |
| C2-C3-C8 | 119.9 |
| C4-C3-C8 | 118.7 |
| C3-C4-C5 | 120.6 |
| C4-C5-C6 | 120.3 |
| C5-C6-C7 | 119.6 |
| C6-C7-C8 | 120.0 |
| C7-C8-C3 | 120.9 |
| C2-C9-C10 | 107.7 |
| C2-C9-C16 | 115.3 |
| C2-C9-O21 | 109.8 |